# Effects of one substituent, computed (gas phase, 298.15 K, from a machine-learned potential, ±0.6 kcal/mol)

## Bond dissociation enthalpy

substituent: molecule | product | bond dissociation enthalpy (kcal/mol)
- ethynyl: C#Cc1ccc2cccc(C(=O)OC)c2c1 | C#Cc1[c]c2c(C(=O)OC)cccc2cc1 + [H] | 113.5
- nitro: COC(=O)c1cccc2ccc([N+](=O)[O-])cc12 | COC(=O)c1cccc2ccc([N+](=O)[O-])[c]c12 + [H] | 114.7
- carbamoyl: COC(=O)c1cccc2ccc(C(N)=O)cc12 | COC(=O)c1cccc2ccc(C(N)=O)[c]c12 + [H] | 109.4
- methoxy: COC(=O)c1cccc2ccc(OC)cc12 | COC(=O)c1cccc2ccc(OC)[c]c12 + [H] | 111.9
- H: COC(=O)c1cccc2ccccc12 | COC(=O)c1cccc2ccc[c]c12 + [H] | 112.3
- dimethylamino: COC(=O)c1cccc2ccc(N(C)C)cc12 | COC(=O)c1cccc2ccc(N(C)C)[c]c12 + [H] | 110.7
- methyl: COC(=O)c1cccc2ccc(C)cc12 | COC(=O)c1cccc2ccc(C)[c]c12 + [H] | 112.2
- aminomethyl: COC(=O)c1cccc2ccc(CN)cc12 | COC(=O)c1cccc2ccc(CN)[c]c12 + [H] | 112.2
- chloro: COC(=O)c1cccc2ccc(Cl)cc12 | COC(=O)c1cccc2ccc(Cl)[c]c12 + [H] | 113.8
- isopropyl: COC(=O)c1cccc2ccc(C(C)C)cc12 | COC(=O)c1cccc2ccc(C(C)C)[c]c12 + [H] | 111.6
- bromo: COC(=O)c1cccc2ccc(Br)cc12 | COC(=O)c1cccc2ccc(Br)[c]c12 + [H] | 113.3
- formyl: COC(=O)c1cccc2ccc(C=O)cc12 | COC(=O)c1cccc2ccc(C=O)[c]c12 + [H] | 112.9
- hydroxymethyl: COC(=O)c1cccc2ccc(CO)cc12 | COC(=O)c1cccc2ccc(CO)[c]c12 + [H] | 112.2
- ethyl: CCc1ccc2cccc(C(=O)OC)c2c1 | CCc1[c]c2c(C(=O)OC)cccc2cc1 + [H] | 112.1
- mercapto: COC(=O)c1cccc2ccc(S)cc12 | COC(=O)c1cccc2ccc(S)[c]c12 + [H] | 112.1
- methylthio: COC(=O)c1cccc2ccc(SC)cc12 | COC(=O)c1cccc2ccc(SC)[c]c12 + [H] | 111.2
- methoxycarbonyl: COC(=O)c1ccc2cccc(C(=O)OC)c2c1 | COC(=O)c1[c]c2c(C(=O)OC)cccc2cc1 + [H] | 113.3
- carboxy: COC(=O)c1cccc2ccc(C(=O)O)cc12 | COC(=O)c1cccc2ccc(C(=O)O)[c]c12 + [H] | 113.4
- trifluoromethyl: COC(=O)c1cccc2ccc(C(F)(F)F)cc12 | COC(=O)c1cccc2ccc(C(F)(F)F)[c]c12 + [H] | 113.7
- hydroxy: COC(=O)c1cccc2ccc(O)cc12 | COC(=O)c1cccc2ccc(O)[c]c12 + [H] | 112.8
- vinyl: C=Cc1ccc2cccc(C(=O)OC)c2c1 | C=Cc1[c]c2c(C(=O)OC)cccc2cc1 + [H] | 112.2
- acetyl: COC(=O)c1cccc2ccc(C(C)=O)cc12 | COC(=O)c1cccc2ccc(C(C)=O)[c]c12 + [H] | 111.1
- fluoro: COC(=O)c1cccc2ccc(F)cc12 | COC(=O)c1cccc2ccc(F)[c]c12 + [H] | 114.8
- methylsulfonyl: COC(=O)c1cccc2ccc(S(C)(=O)=O)cc12 | COC(=O)c1cccc2ccc(S(C)(=O)=O)[c]c12 + [H] | 112.9
- acetamido: COC(=O)c1cccc2ccc(NC(C)=O)cc12 | COC(=O)c1cccc2ccc(NC(C)=O)[c]c12 + [H] | 112.4
- cyano: COC(=O)c1cccc2ccc(C#N)cc12 | COC(=O)c1cccc2ccc(C#N)[c]c12 + [H] | 113.9
- cyclopropyl: COC(=O)c1cccc2ccc(C3CC3)cc12 | COC(=O)c1cccc2ccc(C3CC3)[c]c12 + [H] | 111.4
- amino: COC(=O)c1cccc2ccc(N)cc12 | COC(=O)c1cccc2ccc(N)[c]c12 + [H] | 112.9
- tert-butyl: COC(=O)c1cccc2ccc(C(C)(C)C)cc12 | COC(=O)c1cccc2ccc(C(C)(C)C)[c]c12 + [H] | 110.7
- acetoxy: COC(=O)c1cccc2ccc(OC(C)=O)cc12 | COC(=O)c1cccc2ccc(OC(C)=O)[c]c12 + [H] | 114.3

## Deprotonation enthalpy

substituent: molecule | product | deprotonation enthalpy (kcal/mol)
- hydroxy: O=C(CO)Nc1cccc(O)c1 | O=C([CH-]O)Nc1cccc(O)c1 | 363.3
- H: O=C(CO)Nc1ccccc1 | O=C([CH-]O)Nc1ccccc1 | 365.6
- cyclopropyl: O=C(CO)Nc1cccc(C2CC2)c1 | O=C([CH-]O)Nc1cccc(C2CC2)c1 | 365.3
- bromo: O=C(CO)Nc1cccc(Br)c1 | O=C([CH-]O)Nc1cccc(Br)c1 | 361.6
- tert-butyl: CC(C)(C)c1cccc(NC(=O)CO)c1 | CC(C)(C)c1cccc(NC(=O)[CH-]O)c1 | 365.2
- methyl: Cc1cccc(NC(=O)CO)c1 | Cc1cccc(NC(=O)[CH-]O)c1 | 366.0
- trifluoromethyl: O=C(CO)Nc1cccc(C(F)(F)F)c1 | O=C([CH-]O)Nc1cccc(C(F)(F)F)c1 | 360.2
- nitro: O=C(CO)Nc1cccc([N+](=O)[O-])c1 | O=C([CH-]O)Nc1cccc([N+](=O)[O-])c1 | 356.5
- amino: Nc1cccc(NC(=O)CO)c1 | Nc1cccc(NC(=O)[CH-]O)c1 | 366.3
- acetoxy: CC(=O)Oc1cccc(NC(=O)CO)c1 | CC(=O)Oc1cccc(NC(=O)[CH-]O)c1 | 360.2
- cyano: N#Cc1cccc(NC(=O)CO)c1 | N#Cc1cccc(NC(=O)[CH-]O)c1 | 356.9
- formyl: O=Cc1cccc(NC(=O)CO)c1 | O=Cc1cccc(NC(=O)[CH-]O)c1 | 359.5
- mercapto: O=C(CO)Nc1cccc(S)c1 | O=C([CH-]O)Nc1cccc(S)c1 | 362.2
- methylsulfonyl: CS(=O)(=O)c1cccc(NC(=O)CO)c1 | CS(=O)(=O)c1cccc(NC(=O)[CH-]O)c1 | 357.0
- benzyl: O=C(CO)Nc1cccc(Cc2ccccc2)c1 | O=C([CH-]O)Nc1cccc(Cc2ccccc2)c1 | 364.8
- carbamoyl: NC(=O)c1cccc(NC(=O)CO)c1 | NC(=O)c1cccc(NC(=O)[CH-]O)c1 | 358.9
- methylthio: CSc1cccc(NC(=O)CO)c1 | CSc1cccc(NC(=O)[CH-]O)c1 | 362.6
- fluoro: O=C(CO)Nc1cccc(F)c1 | O=C([CH-]O)Nc1cccc(F)c1 | 362.4
- dimethylamino: CN(C)c1cccc(NC(=O)CO)c1 | CN(C)c1cccc(NC(=O)[CH-]O)c1 | 366.4
- acetamido: CC(=O)Nc1cccc(NC(=O)CO)c1 | CC(=O)Nc1cccc(NC(=O)[CH-]O)c1 | 363.0
- isopropyl: CC(C)c1cccc(NC(=O)CO)c1 | CC(C)c1cccc(NC(=O)[CH-]O)c1 | 365.4
- methoxycarbonyl: COC(=O)c1cccc(NC(=O)CO)c1 | COC(=O)c1cccc(NC(=O)[CH-]O)c1 | 363.3
- aminomethyl: NCc1cccc(NC(=O)CO)c1 | NCc1cccc(NC(=O)[CH-]O)c1 | 363.9
- ethynyl: C#Cc1cccc(NC(=O)CO)c1 | C#Cc1cccc(NC(=O)[CH-]O)c1 | 362.5
- chloro: O=C(CO)Nc1cccc(Cl)c1 | O=C([CH-]O)Nc1cccc(Cl)c1 | 361.5
- ethyl: CCc1cccc(NC(=O)CO)c1 | CCc1cccc(NC(=O)[CH-]O)c1 | 365.7
- acetyl: CC(=O)c1cccc(NC(=O)CO)c1 | CC(=O)c1cccc(NC(=O)[CH-]O)c1 | 359.9
- vinyl: C=Cc1cccc(NC(=O)CO)c1 | C=Cc1cccc(NC(=O)[CH-]O)c1 | 364.3
- methoxy: COc1cccc(NC(=O)CO)c1 | COc1cccc(NC(=O)[CH-]O)c1 | 364.1
- phenyl: O=C(CO)Nc1cccc(-c2ccccc2)c1 | O=C([CH-]O)Nc1cccc(-c2ccccc2)c1 | 363.6
- carboxy: O=C(CO)Nc1cccc(C(=O)O)c1 | O=C([CH-]O)Nc1cccc(C(=O)O)c1 | 360.9
- hydroxymethyl: O=C(CO)Nc1cccc(CO)c1 | O=C([CH-]O)Nc1cccc(CO)c1 | 362.7